Electron affinities of radicals (computed, isolated molecules, 298.15 K, ±2 kJ/mol)

| radical | anion | electron affinity (kJ/mol) |
| --- | --- | --- |
| [CH2]C(=O)c1cc2ccc(C(N)=O)cc2o1 | [CH2-]C(=O)c1cc2ccc(C(N)=O)cc2o1 | 239 |
| CC(=O)c1cc2ccc(C([NH])=O)cc2o1 | CC(=O)c1cc2ccc(C([NH-])=O)cc2o1 | 320 |
| CON1CC[C](C(=O)O)C1 | CON1CC[C-](C(=O)O)C1 | 165 |
| CON1CCC(C([O])=O)C1 | CON1CCC(C(=O)[O-])C1 | 335 |
| [CH2]C(=O)Oc1cccc(C(=O)CBr)c1 | [CH2-]C(=O)Oc1cccc(C(=O)CBr)c1 | 244 |
| CC(=O)Oc1cccc(C(=O)[CH]Br)c1 | CC(=O)Oc1cccc(C(=O)[CH-]Br)c1 | 242 |
| CS[C]1CC(C(N)=O)CCC1=O | CS[C-]1CC(C(N)=O)CCC1=O | 185 |
| CSC1C[C](C(N)=O)CCC1=O | CSC1C[C-](C(N)=O)CCC1=O | 169 |
| CSC1CC(C([NH])=O)CCC1=O | CSC1CC(C([NH-])=O)CCC1=O | 306 |
| CSC1CC(C(N)=O)C[CH]C1=O | CSC1CC(C(N)=O)C[CH-]C1=O | 193 |
| CN(C)COC(=O)[C](N)C(=O)O | CN(C)COC(=O)[C-](N)C(=O)O | 191 |
| CN(C)COC(=O)C(N)C([O])=O | CN(C)COC(=O)C(N)C(=O)[O-] | 395 |
| [C]#CCOCNC(C)=O | [C-]#CCOCNC(C)=O | 343 |
| C#CCOC[N]C(C)=O | C#CCOC[N-]C(C)=O | 289 |
| C#CCOCNC([CH2])=O | C#CCOCNC([CH2-])=O | 187 |
| C=CCO[CH]C(C)=O | C=CCO[CH-]C(C)=O | 146 |
| [CH2]C(=O)COCC=C | C=CCOCC([CH2-])=O | 194 |
| [O]C(=O)c1cnoc1 | O=C([O-])c1cnoc1 | 383 |
| COC([O])(Cc1ccc(C#N)cc1)OC | COC([O-])(Cc1ccc(C#N)cc1)OC | 348 |